**Reaction enthalpies from bond strengths (calculated, isolated molecules, 298.15 K, bond dissociation enthalpies in kcal/mol, ±0.6 kcal/mol)**

C#Cc1cccc(NCC(=O)OC)c1 + CCl → CNCC(=O)OC + C#Cc1cccc(Cl)c1: ΔH 6.5 kcal/mol
  broken: N-C in C#Cc1cccc(NCC(=O)OC)c1 101.3, C-Cl in CCl 83.6
  formed: N-C in CNCC(=O)OC 81.8, C-Cl in C#Cc1cccc(Cl)c1 96.6